**Geometry (calculated, isolated molecules, Å, at the energy minimum)**

18
C5H8ClNO3
N -1.10 0.97 0.92
H -1.53 2.81 1.75
O 1.72 -1.33 -1.09
O -1.53 -0.91 2.12
H 3.41 -1.56 -2.18
C 2.67 -0.78 -2.03
C -0.26 -1.21 0.15
H -2.00 1.37 2.71
C -1.91 1.80 1.72
C -1.02 -0.37 1.16
H 0.24 -2.01 0.69
H -0.71 1.31 0.05
H -1.01 -1.69 -0.49
Cl -3.60 1.94 1.08
O 0.60 0.60 -1.22
H 2.17 -0.53 -2.96
H 3.13 0.11 -1.61
C 0.71 -0.52 -0.78

Structure: COC(=O)CC(=O)NCCl

19
C6H6N6O
C 0.46 2.50 1.14
N 0.06 0.56 2.23
H 0.62 3.28 0.42
H -0.04 -0.54 -2.75
C 0.09 0.42 -0.26
N -0.57 -3.08 -0.95
O 0.22 0.95 -1.36
H 0.18 1.41 4.17
N -0.23 -1.48 -2.42
C -0.32 -1.81 -1.11
C 0.22 1.52 3.10
H -0.45 -2.75 -4.14
H 0.62 3.59 2.95
N -0.66 -3.63 -2.22
H -0.25 -1.25 0.86
N -0.17 -0.90 -0.08
C -0.45 -2.66 -3.07
C 0.21 1.16 1.00
N 0.46 2.71 2.49

Structure: O=C(Nc1nnc[nH]1)c1c[nH]cn1

25
C10H11NO3
C 0.41 -1.58 -1.53
H 0.82 1.61 -2.56
O 1.76 1.53 -0.27
O -1.07 -0.65 2.92
H -0.24 -3.21 -2.76
C 0.13 -0.01 -3.80
H 1.41 -0.33 2.94
C 1.18 0.46 -0.23
H 0.55 -2.21 -0.66
H -2.43 2.06 2.64
C 0.71 -0.22 -1.47
O 0.11 1.25 2.67
H -2.90 0.87 3.88
C -0.99 0.55 3.01
C -2.08 1.46 3.48
H 0.02 0.61 -4.69
H 0.26 -0.94 0.96
C -0.17 -1.36 -3.86
H 2.03 1.12 2.07
H -1.70 2.14 4.24
C 0.57 0.56 -2.62
C -0.02 -2.15 -2.72
C 1.20 0.43 2.19
H -0.51 -1.81 -4.78
N 0.93 -0.19 0.95

Structure: CC(=O)OCNC(=O)c1ccccc1

19
C7H10N2
H -2.48 2.66 0.09
C 1.37 -1.75 0.06
H 1.51 -2.82 0.14
C -1.44 0.78 0.04
C -0.06 0.17 -0.01
H -1.88 -1.69 -0.12
C 2.21 0.46 -0.16
N 0.98 0.99 -0.13
C -1.46 2.30 0.03
N -1.03 -2.04 0.28
H 3.03 1.17 -0.27
H -0.90 2.69 0.87
C 2.45 -0.90 -0.07
H 3.46 -1.28 -0.09
H -1.00 2.69 -0.88
H -1.95 0.40 0.93
C 0.08 -1.22 0.09
H -2.02 0.40 -0.82
H -0.88 -3.00 0.03

Structure: CCc1ncccc1N

18
C4H8N2O3S
H -0.88 -1.75 -0.42
C 0.77 0.78 -0.37
O -0.22 2.38 -2.71
C 0.40 -1.36 1.26
C -0.81 -2.04 0.63
H -2.77 -2.35 1.10
N 0.85 2.48 -2.13
H 1.31 -1.60 0.72
C 0.83 2.27 -0.66
O 1.09 -0.06 -1.18
S 0.24 0.44 1.27
H -0.62 -3.12 0.65
H -2.29 -0.81 1.30
N -2.00 -1.77 1.42
H 0.49 -1.65 2.30
H -0.05 2.78 -0.27
H 1.74 2.69 -0.25
O 1.93 2.70 -2.65

Structure: NCCSC(=O)C[N+](=O)[O-]

33
C11H13Br2N3O2S2
S -1.07 -2.46 0.74
H -0.94 2.16 0.14
H -2.85 0.67 0.83
Br 1.18 3.63 -0.53
H -1.89 -1.82 3.52
C -1.53 0.18 2.54
H -3.34 -0.84 3.25
O -2.90 -0.39 -1.42
H 3.87 0.70 0.37
H 4.58 -0.54 -1.74
N -0.32 1.41 -0.14
O -1.01 -0.05 -2.51
N 3.68 -0.12 -1.61
Br 1.70 1.75 1.96
C 3.25 0.56 -0.49
H -0.46 0.02 2.66
C 1.01 1.75 0.02
C -0.01 -1.08 0.21
H 0.70 -0.81 1.00
C -0.96 0.09 -0.06
S 2.79 -0.92 -4.05
C -1.73 -0.14 -1.39
C -2.41 -1.41 1.37
N 1.61 0.50 -2.03
H 1.49 -0.77 -4.32
C -1.99 0.04 1.06
H -0.09 0.24 -2.34
C -2.35 -1.08 2.87
H -1.80 1.10 3.04
H 0.54 -1.40 -0.67
H -3.35 -1.77 0.95
C 1.97 0.93 -0.76
C 2.66 -0.13 -2.50

Structure: O=C(O)[C@]1(NC(Br)(Br)c2c[nH]c(S)n2)CS[C@H]2CC[C@H]21